**Isomers, calculated (isolated molecules, 298.15 K)**

C15H24N2S (±1.2 kJ/mol):

| isomer | enthalpy above the lowest of these (kJ/mol) |
| --- | --- |
| CC[C@H]1CCC[C@H]([C@H](C)C/C=N/c2ccns2)C1 | 12 |
| CC[C@H]1CCC[C@@H]([C@H](C)C/C=N/c2ccns2)C1 | 0 |
| CC[C@H]1CCC[C@H]([C@H](C)C/C=N\c2ccns2)C1 | 15 |
| CC[C@H]1CCC[C@H]([C@@H](C)C/C=N/c2ccns2)C1 | 10 |

C12H19NO3S (±3 kJ/mol):

| isomer | enthalpy above the lowest of these (kJ/mol) |
| --- | --- |
| CC(C)(C)CNS(=O)(=O)c1cccc(CO)c1 | 43 |
| CCOc1cncc(C(C)(C)CS(C)(=O)=O)c1 | 79 |
| C#CC[C@](C)(CSC/C=N/O)[C@H]1CCOCO1 | 397 |
| COCNS(=O)(=O)c1cccc(C(C)(C)C)c1 | 77 |
| O=C(O[C@H]1C[C@H]2NCOC[C@H]21)[C@H]1CCCSC1 | 95 |
| COC(=O)[C@H]1C[C@H]2[C@@H]1SC[C@@H](C(N)=O)C[C@@H]2C | 0 |

C11H11FO3S (±3 kJ/mol):

| isomer | enthalpy above the lowest of these (kJ/mol) |
| --- | --- |
| C[S@](=O)[C@@H]1C(=O)OC[C@H]1c1ccc(F)cc1 | 0 |
| C[S@](=O)[C@@H](O)/C=C\C(=O)c1ccc(F)cc1 | 75 |

C15H21F3N2O3S (±4 kJ/mol):

| isomer | enthalpy above the lowest of these (kJ/mol) |
| --- | --- |
| C[C@H](c1cccc(COC(F)(F)F)c1S(C)(=O)=O)N1CCCNC1 | 7 |
| FC(F)(F)O[C@H]1OCCC[C@@H]1Oc1cccn1C[C@@H]1NCCCS1 | 0 |

C8H15NO2 (±0.9 kJ/mol):

| isomer | enthalpy above the lowest of these (kJ/mol) |
| --- | --- |
| CC(=O)N[C@H]1CO[C@H]1C(C)C | 5 |
| CC(=O)N[C@H]1CO[C@@H]1C(C)C | 0 |

C11H21N6OPS4 (±1.4 kJ/mol):

| isomer | enthalpy above the lowest of these (kJ/mol) |
| --- | --- |
| CC(=O)Nc1nnc(CS[C@]2(S)NC[C@@](N)(S)CS2)n1P(C)C | 0 |
| CC(=O)Nc1nnc(CS[C@]2(S)NC[C@](N)(S)CS2)n1P(C)C | 33 |

C7H13NO2 (±0.8 kJ/mol):

| isomer | enthalpy above the lowest of these (kJ/mol) |
| --- | --- |
| N[C@H]1C[C@@H](CO)CCC1=O | 0 |
| N[C@H]1C[C@H](CO)CCC1=O | 6 |

C6H11ClO2S (±0.8 kJ/mol):

| isomer | enthalpy above the lowest of these (kJ/mol) |
| --- | --- |
| C[S@](=O)CC[C@H](Cl)[C@@H]1CO1 | 2 |
| C[S@](=O)CC[C@@H](Cl)[C@@H]1CO1 | 1 |
| C[S@](=O)CC[C@@H](Cl)[C@H]1CO1 | 0 |
| C[S@](=O)CC[C@H](Cl)[C@H]1CO1 | 0 |